**Conformers, computed (isolated molecules, atoms numbered as in the SMILES, hydrogens last, ±0.004 eV)**

C=C(CO)c1nc2c(s1)C[C@@H](OC)S[C@@H]2F

conformer	shape	energy above the lowest (eV)
1	C1-C2-C3-O4 119°; C2-C3-O4-H21 63°; C1-C2-C5-N6 -175°; C10-C11-O12-C13 -164°; hydrogen bond O4-H···N6 2.16 Å	0.000
2	C1-C2-C3-O4 -119°; C2-C3-O4-H21 -62°; C1-C2-C5-N6 170°; C10-C11-O12-C13 -165°; hydrogen bond O4-H···N6 2.13 Å	0.004
3	C1-C2-C3-O4 5°; C2-C3-O4-H21 72°; C1-C2-C5-N6 176°; C10-C11-O12-C13 -165°	0.081
4	C1-C2-C3-O4 1°; C2-C3-O4-H21 179°; C1-C2-C5-N6 178°; C10-C11-O12-C13 -164°	0.084
5	C1-C2-C3-O4 121°; C2-C3-O4-H21 65°; C1-C2-C5-N6 -179°; C10-C11-O12-C13 59°; hydrogen bond O4-H···N6 2.17 Å	0.127

C=C(CO)c1nc2c(s1)C[C@@H](OC)S[C@H]2F

conformer	shape	energy above the lowest (eV)
1	C1-C2-C3-O4 -120°; C2-C3-O4-H21 -64°; C1-C2-C5-N6 176°; C10-C11-O12-C13 -175°; hydrogen bond O4-H···N6 2.15 Å	0.000
2	C1-C2-C3-O4 -4°; C2-C3-O4-H21 -72°; C1-C2-C5-N6 -176°; C10-C11-O12-C13 -175°	0.084
3	C1-C2-C3-O4 4°; C2-C3-O4-H21 73°; C1-C2-C5-N6 -178°; C10-C11-O12-C13 -176°	0.088
4	C1-C2-C3-O4 1°; C2-C3-O4-H21 -179°; C1-C2-C5-N6 -178°; C10-C11-O12-C13 -175°	0.089
5	C1-C2-C3-O4 120°; C2-C3-O4-H21 -58°; C1-C2-C5-N6 13°; C10-C11-O12-C13 -176°	0.119

C(#CN1CCCOC1)[C@@H]1CC[C@@H]2CSCN[C@@H]2C1

conformer	shape	energy above the lowest (eV)
1	differs in other angles	0.000
2	differs in other angles	0.063
3	differs in other angles	0.245
4	differs in other angles	0.253
5	differs in other angles	0.257